## Computed acidities of C=Cc1c[nH]c2cc(C(C)=O)ccc12 (isolated molecules, 298.15 K, ±0.03 eV)

ion formed: atom | deprotonation enthalpy (eV)
C=Cc1c[n-]c2cc(C(C)=O)ccc12: N | 14.554
C=Cc1c[nH]c2cc(C([CH2-])=O)ccc12: C | 15.727